Tautomers, calculated (gas phase, 298.15 K, machine-learned potential, ±2 kJ/mol)

| tautomer A | tautomer B | ΔH (A to B) (kJ/mol) | ΔG (A to B) (kJ/mol) | B at equilibrium (%) |
| --- | --- | --- | --- | --- |
| C=C(O)CN=C(O)C(N)C(=C)O | CC(=O)CNC(=O)C(N)C(C)=O | -160 | -166 | >99 |
| C=C(O)CNC(=O)C(N)C(=C)O | CC(=O)CNC(=O)C(N)C(C)=O | -88 | -95 | >99 |
| C=C(O)CNC(O)C(=N)C(=C)O | CC(=O)CNC(=O)C(N)C(C)=O | -184 | -189 | >99 |
| OC(O)=c1cnc(=C2CC2)cn1 | O=C(O)c1cnc(C2CC2)cn1 | -186 | -184 | >99 |
| O=C(O)C1C=NC(=C2CC2)C=N1 | O=C(O)c1cnc(C2CC2)cn1 | -159 | -157 | >99 |
| O=C(O)C1=CNC(=C2CC2)C=N1 | O=C(O)c1cnc(C2CC2)cn1 | -120 | -117 | >99 |
| OC1=CC=CC(=Cc2cccc3nccnc23)C1 | Oc1cccc(Cc2cccc3nccnc23)c1 | -106 | -106 | >99 |
| OC1=CC(=Cc2cccc3nccnc23)C=CC1 | Oc1cccc(Cc2cccc3nccnc23)c1 | -93 | -92 | >99 |
| O=C1C=CCC(C=c2cccc3c2=NC=CN3)=C1 | Oc1cccc(Cc2cccc3nccnc23)c1 | -189 | -186 | >99 |
| O=C1C=C(Cc2cccc3nccnc23)C=CC1 | Oc1cccc(Cc2cccc3nccnc23)c1 | -69 | -66 | >99 |
| OC1=NC(=Cc2ccccc2)N=CC1 | Oc1ccnc(Cc2ccccc2)n1 | -90 | -89 | >99 |
| OC1=CC=NC(=Cc2ccccc2)N1 | Oc1ccnc(Cc2ccccc2)n1 | -105 | -104 | >99 |
| O=c1cc[nH]c(Cc2ccccc2)n1 | Oc1ccnc(Cc2ccccc2)n1 | -26 | -25 | >99 |
| OC1=NC(=Cc2ccccc2)NC=C1 | Oc1ccnc(Cc2ccccc2)n1 | -73 | -72 | >99 |
| Oc1cc(C2CC2)n[nH]1 | Oc1cc(C2CC2)[nH]n1 | -13 | -12 | >99 |
| OC1=NN=C(C2CC2)C1 | Oc1cc(C2CC2)[nH]n1 | -54 | -54 | >99 |
| O=C1CC(C2CC2)=NN1 | Oc1cc(C2CC2)[nH]n1 | 3 | 4 | 14 |
| O=c1cc(C2CC2)[nH][nH]1 | Oc1cc(C2CC2)[nH]n1 | -21 | -22 | >99 |